Proton affinities (computed, gas phase, 298.15 K, ±0.5 kcal/mol)

C=CC1CCC(S)C(O)C1:

ion formed: atom, proton affinity (kcal/mol)
- C=CC1CCC([SH2+])C(O)C1: S, 196.8
- C=CC1CCC(S)C([OH2+])C1: O, 195.6

C#Cc1cnc(CN)nc1:

- C#Cc1cnc(CN)[nH+]c1: N, 224.8
- C#Cc1cnc(C[NH3+])nc1: N, 223.6